Computed bond lengths and angles (gas phase, atoms numbered as in the SMILES, hydrogens last)

**COC(=O)CSCN(C)C**

bond,length (Å)
C1-O2,1.432
O2-C3,1.340
C3=O4,1.208
C3-C5,1.500
C5-S6,1.811
S6-C7,1.809
C7-N8,1.445
N8-C9,1.451
N8-C10,1.454

angle,value (degrees)
C1-O2-C3,114.4
O2-C3-O4,123.6
O2-C3-C5,111.9
O4-C3-C5,124.5
C3-C5-S6,109.7
C5-S6-C7,98.2
S6-C7-N8,112.9
C7-N8-C9,111.7
C7-N8-C10,110.4
C9-N8-C10,111.1

**COC(=O)CSCO**

bond,length (Å)
C1-O2,1.436
O2-C3,1.331
C3=O4,1.211
C3-C5,1.504
C5-S6,1.809
S6-C7,1.819
C7-O8,1.392

angle,value (degrees)
C1-O2-C3,114.7
O2-C3-O4,123.4
O2-C3-C5,112.2
O4-C3-C5,124.4
C3-C5-S6,111.5
C5-S6-C7,100.3
S6-C7-O8,116.2

**COC(=O)CSCOc1ccccc1**

bond,length (Å)
C1-O2,1.433
O2-C3,1.339
C3=O4,1.206
C3-C5,1.502
C5-S6,1.813
S6-C7,1.809
C7-O8,1.406
O8-C9,1.369
C9:C10,1.394
C10:C11,1.385
C11:C12,1.393
C12:C13,1.387
C13:C14,1.394
C14:C9,1.391

angle,value (degrees)
C1-O2-C3,114.4
O2-C3-O4,123.9
O2-C3-C5,111.6
O4-C3-C5,124.5
C3-C5-S6,109.8
C5-S6-C7,98.1
S6-C7-O8,113.9
C7-O8-C9,118.7
O8-C9-C10,115.0
O8-C9-C14,124.8
C10-C9-C14,120.2
C9-C10-C11,120.0
C10-C11-C12,120.4
C11-C12-C13,119.2